## Calculated isomers (gas phase, 298.15 K)

### C6H12BNO2S (±0.2 kcal/mol)

isomer: ΔH relative to the lowest isomer listed (kcal/mol)
- C=C[C@@H](S/C=C/CN)B(O)O: 2.0
- C=C[C@@H](S/C=C\CN)B(O)O: 0.0

### C10H14O (±0.2 kcal/mol)

- CO[C@H]1C=C[C@@H](C2CC2)C=C1: 0.1
- CO[C@H]1C=C[C@H](C2CC2)C=C1: 0.0

### C5H5N3O (±0.4 kcal/mol)

- C#CCCC(=O)N=[N+]=[N-]: 79.3
- CC#CCC(=O)N=[N+]=[N-]: 77.8
- N#CCC[C@@H](C#N)N=O: 76.1
- [N-]=[N+]=NCc1ccco1: 65.7
- CC#CNC(=O)NC#N: 48.6
- C#CCNC(=O)NC#N: 48.0
- N#CCCC(=O)C=[N+]=[N-]: 46.3
- N#CCOC(=N)CC#N: 32.0
- N#C/C=C/C=N/C(N)=O: 18.6
- N#CCNC(=O)CC#N: 14.5
- N#CC[C@@H](C#N)C(N)=O: 7.8
- NC(=O)c1ncccn1: 0.0

### C8H13NO (±0.5 kcal/mol)

- CN(C)CC(=C=O)C1CC1: 35.7
- C=CCCC(=C=O)N(C)C: 34.5
- C=C(C)CC(=C=O)N(C)C: 31.4
- NCCC(=C=O)C1CCC1: 23.8
- C=C(C)C(=C=O)CN(C)C: 23.6
- CC(=O)NC#CCC(C)C: 10.7
- CC(=O)CC(=N)CC1CC1: 8.3
- CC(C)(C)C#CCC(N)=O: 0.0

### C7H16Si (±0.4 kcal/mol)

- CC(C)[SiH2]CC1CC1: 24.1
- CC(C)C[SiH2]C1CC1: 21.5
- C=CCC[SiH2]C(C)C: 18.3
- CC(C)(C)/C=C/C[SiH3]: 17.9
- C=C[SiH2]CC(C)(C)C: 14.8
- trimethylsilylcyclobutane, C[Si](C)(C)C1CCC1: 0.0

### C11H11NO (±0.2 kcal/mol)

- Cc1ccc([C@@H]2O[C@@H]2CC#N)cc1: 0.1
- Cc1ccc([C@@H]2O[C@H]2CC#N)cc1: 0.0

### C5H6O4S (±0.2 kcal/mol)

- O=C(O)[C@@H]1C[C@H](S)OC1=O: 0.8
- O=C(O)[C@@H]1C[C@@H](S)OC1=O: 0.0

### C14H29B2NO6 (±0.3 kcal/mol)

- CC[C@@]1(O)[C@@](C)(B(O)O)CC[C@@H]2NC[C@H](OC)CC[C@@]21B(O)O: 11.0
- CC[C@@]1(O)[C@@](C)(B(O)O)CC[C@@H]2NC[C@@H](OC)CC[C@@]21B(O)O: 8.9
- CC[C@@]1(O)[C@](C)(B(O)O)CC[C@@H]2NC[C@@H](OC)CC[C@@]21B(O)O: 1.2
- CC[C@@]1(O)[C@](C)(B(O)O)CC[C@H]2NC[C@@H](OC)CC[C@@]21B(O)O: 0.0